# Calculated acidities (gas phase, 298.15 K, ±2 kJ/mol)

## NCc1ncccc1C(N)=O

ion formed: atom, deprotonation enthalpy (kJ/mol)
[NH-]C(=O)c1cccnc1CN: N, 1463

## CC(=O)c1ncc(CN)cn1

[CH2-]C(=O)c1ncc(CN)cn1: C, 1519
CC(=O)c1ncc(C[NH-])cn1: N, 1572

## CC(=O)NCC#COC(C)=O

[CH2-]C(=O)OC#CCNC(C)=O: C, 1450
CC(=O)[N-]CC#COC(C)=O: N, 1462
[CH2-]C(=O)NCC#COC(C)=O: C, 1567

## COCC(O)C(O)CS(C)=O

COCC(O)C([O-])CS(C)=O: O, 1472
COCC([O-])C(O)CS(C)=O: O, 1481
COCC(O)C(O)[CH-]S(C)=O: C, 1523
[CH2-]S(=O)CC(O)C(O)COC: C, 1544

## CC(=O)OCC(=O)NCC=O

CC(=O)OCC(=O)N[CH-]C=O: C, 1446
CC(=O)OCC(=O)[N-]CC=O: N, 1446
[CH2-]C(=O)OCC(=O)NCC=O: C, 1482
CC(=O)O[CH-]C(=O)NCC=O: C, 1523

## C=CC(OC(=O)CCC(C)=O)C(C)C

C=CC(OC(=O)C[CH-]C(C)=O)C(C)C: C, 1502
C=CC(OC(=O)[CH-]CC(C)=O)C(C)C: C, 1505
C=CC(OC(=O)CCC([CH2-])=O)C(C)C: C, 1518

## O=C(O)CC1COC(=O)C1

O=C([O-])CC1COC(=O)C1: O, 1398
O=C(O)[CH-]C1COC(=O)C1: C, 1485
O=C(O)CC1[CH-]C(=O)OC1: C, 1518

## Sc1cccnc1Cc1ccccc1

[S-]c1cccnc1Cc1ccccc1: S, 1390